**Geometry of C=C[C@@H](O/C=C\SC)C(C)(C)C, C10H18OS, calculated (isolated molecules, Å, at the energy minimum)**

30
C=C[C@@H](O/C=C\SC)C(C)(C)C
C 2.407 -0.728 -0.225
C 1.671 0.046 -1.020
C 0.174 0.150 -0.964
O -0.379 -0.838 -0.096
C -0.456 -2.085 -0.613
C -0.963 -3.115 0.073
S -1.587 -3.027 1.711
C -0.183 -2.313 2.594
C -0.352 1.517 -0.486
C 0.036 1.762 0.969
C -1.873 1.521 -0.621
C 0.233 2.617 -1.370
H 1.953 -1.347 0.535
H 3.482 -0.758 -0.325
H 2.154 0.647 -1.781
H -0.225 -0.014 -1.974
H -0.069 -2.215 -1.617
H -1.010 -4.075 -0.418
H -0.475 -2.270 3.642
H 0.034 -1.312 2.233
H 0.690 -2.952 2.490
H -0.318 2.744 1.282
H -0.413 1.014 1.622
H 1.118 1.731 1.102
H -2.321 0.729 -0.023
H -2.172 1.378 -1.661
H -2.275 2.478 -0.285
H 0.050 2.418 -2.428
H -0.238 3.569 -1.124
H 1.306 2.729 -1.220

Rotational constants (GHz): 1.265, 0.481, 0.439